Conformers, calculated (gas phase, atoms numbered as in the SMILES, hydrogens last, machine-learned potential, ±0.004 eV)

**CC(=O)O[C@@H]1COC(=O)[C@H]1C(N)=O**

conformer: shape | energy above the lowest (eV)
1: C1-C2-O4-C5 -179°; C2-O4-C5-C6 -76°; C8-C10-C11-N12 -53°; C10-C11-N12-H21 175°; hydrogen bond N12-H···O9 2.23 Å | 0.000
2: C1-C2-O4-C5 -174°; C2-O4-C5-C6 -70°; C8-C10-C11-N12 -45°; C10-C11-N12-H21 19°; hydrogen bond N12-H···O9 2.06 Å | 0.010
3: C1-C2-O4-C5 -175°; C2-O4-C5-C6 -70°; C8-C10-C11-N12 -46°; C10-C11-N12-H21 175°; hydrogen bond N12-H···O9 2.07 Å | 0.010
4: C1-C2-O4-C5 179°; C2-O4-C5-C6 -173°; C8-C10-C11-N12 -63°; C10-C11-N12-H21 17° | 0.025
5: C1-C2-O4-C5 179°; C2-O4-C5-C6 -175°; C8-C10-C11-N12 -158°; C10-C11-N12-H21 -12° | 0.098

**CC(=O)O[C@@H]1COC(=O)[C@@H]1CC#N**

1: C1-C2-O4-C5 -176°; C2-O4-C5-C6 -80°; C8-C10-C11-C12 -178° | 0.000
2: C1-C2-O4-C5 -179°; C2-O4-C5-C6 -161°; C8-C10-C11-C12 175° | 0.099
3: C1-C2-O4-C5 -179°; C2-O4-C5-C6 -79°; C8-C10-C11-C12 -56° | 0.119
4: C1-C2-O4-C5 -180°; C2-O4-C5-C6 -78°; C8-C10-C11-C12 78° | 0.125

**CC(=O)O[C@@H]1COC(=O)[C@@H]1Cc1ccccc1**

1: C1-C2-O4-C5 -178°; C2-O4-C5-C6 -80°; C8-C10-C11-C12 178°; C10-C11-C12-C13 102° | 0.000
2: C1-C2-O4-C5 -177°; C2-O4-C5-C6 -80°; C8-C10-C11-C12 178°; C10-C11-C12-C13 -73° | 0.000
3: C1-C2-O4-C5 179°; C2-O4-C5-C6 -170°; C8-C10-C11-C12 -55°; C10-C11-C12-C13 76° | 0.077
4: C1-C2-O4-C5 179°; C2-O4-C5-C6 -69°; C8-C10-C11-C12 -57°; C10-C11-C12-C13 -105° | 0.079
5: C1-C2-O4-C5 -180°; C2-O4-C5-C6 -80°; C8-C10-C11-C12 89°; C10-C11-C12-C13 92° | 0.088

**CC(=O)O[C@@H]1COC(=O)[C@@H]1F**

1: C1-C2-O4-C5 -179°; C2-O4-C5-C6 -81° | 0.000
2: C1-C2-O4-C5 -173°; C2-O4-C5-C6 -158° | 0.004
3: C1-C2-O4-C5 -179°; C2-O4-C5-C6 -175° | 0.024
4: C1-C2-O4-C5 -179°; C2-O4-C5-C6 -74° | 0.055
5: C1-C2-O4-C5 177°; C2-O4-C5-C6 60° | 0.137

18
CC(=O)O[C@@H]1COC(=O)[C@@H]1F conformer 1, 0.000 eV
C -2.130 1.748 -1.022
C -0.917 1.511 -0.181
O -0.214 2.352 0.315
O -0.685 0.184 -0.035
C 0.437 -0.140 0.780
C 1.737 -0.023 -0.004
O 1.817 -1.221 -0.801
C 0.995 -2.175 -0.301
O 0.822 -3.238 -0.806
C 0.396 -1.638 0.996
F -0.834 -2.149 1.254
H -2.985 1.243 -0.580
H -1.972 1.324 -2.011
H -2.315 2.813 -1.097
H 0.432 0.457 1.687
H 1.745 0.831 -0.670
H 2.598 0.022 0.664
H 1.072 -1.903 1.813

18
CC(=O)O[C@@H]1COC(=O)[C@@H]1F conformer 2, 0.004 eV
C -1.933 0.690 -2.063
C -1.266 1.015 -0.765
O -1.674 1.762 0.079
O -0.091 0.334 -0.654
C 0.556 0.439 0.608
C 2.026 0.114 0.411
O 2.123 -1.322 0.414
C 1.011 -1.868 0.962
O 0.807 -3.038 1.024
C 0.128 -0.733 1.476
F -1.193 -1.042 1.381
H -2.789 1.340 -2.201
H -2.255 -0.349 -2.041
H -1.229 0.802 -2.884
H 0.372 1.413 1.050
H 2.632 0.511 1.224
H 2.397 0.474 -0.543
H 0.378 -0.544 2.523

18
CC(=O)O[C@@H]1COC(=O)[C@@H]1F conformer 3, 0.024 eV
C 2.646 -1.496 -0.468
C 1.736 -0.468 0.126
O 2.066 0.559 0.654
O 0.438 -0.839 -0.004
C -0.499 0.086 0.514
C -1.893 -0.514 0.412
O -2.771 0.621 0.397
C -2.111 1.732 -0.013
O -2.632 2.796 -0.136
C -0.647 1.370 -0.281
F -0.523 1.099 -1.630
H 3.673 -1.167 -0.367
H 2.395 -1.639 -1.516
H 2.503 -2.447 0.041
H -0.253 0.345 1.545
H -2.001 -1.072 -0.517
H -2.164 -1.136 1.258
H 0.038 2.166 -0.016

18
CC(=O)O[C@@H]1COC(=O)[C@@H]1F conformer 4, 0.055 eV
C 0.395 1.873 -2.446
C 0.332 0.562 -1.728
O 0.299 -0.528 -2.233
O 0.311 0.748 -0.385
C 0.271 -0.444 0.376
C -1.077 -1.162 0.368
O -1.089 -1.895 1.606
C -0.221 -1.354 2.493
O -0.052 -1.778 3.594
C 0.451 -0.141 1.845
F -0.291 0.970 2.193
H 1.284 2.417 -2.136
H 0.414 1.696 -3.514
H -0.470 2.476 -2.178
H 1.052 -1.131 0.046
H -1.185 -1.870 -0.444
H -1.895 -0.442 0.364
H 1.473 0.001 2.180

**CC(=O)O[C@@H]1COC(=O)[C@H]1OC(F)(F)F**

1: C1-C2-O4-C5 -176°; C2-O4-C5-C6 -74°; C8-C10-O11-C12 -112°; C10-O11-C12-F13 178° | 0.000
2: C1-C2-O4-C5 -175°; C2-O4-C5-C6 -75°; C8-C10-O11-C12 -167°; C10-O11-C12-F13 -70° | 0.007
3: C1-C2-O4-C5 -179°; C2-O4-C5-C6 -78°; C8-C10-O11-C12 -149°; C10-O11-C12-F13 -57° | 0.008
4: C1-C2-O4-C5 -180°; C2-O4-C5-C6 -79°; C8-C10-O11-C12 -70°; C10-O11-C12-F13 76° | 0.050
5: C1-C2-O4-C5 175°; C2-O4-C5-C6 66°; C8-C10-O11-C12 -132°; C10-O11-C12-F13 62° | 0.072

**CC(=O)O[C@@H]1COC(=O)[C@@H]1P(C)C**

1: C1-C2-O4-C5 -176°; C2-O4-C5-C6 -173°; C8-C10-P11-C12 64° | 0.000
2: C1-C2-O4-C5 -178°; C2-O4-C5-C6 -80°; C8-C10-P11-C12 68° | 0.015
3: C1-C2-O4-C5 180°; C2-O4-C5-C6 -80°; C8-C10-P11-C12 79° | 0.057
4: C1-C2-O4-C5 176°; C2-O4-C5-C6 -162°; C8-C10-P11-C12 63° | 0.081
5: C1-C2-O4-C5 -179°; C2-O4-C5-C6 -72°; C8-C10-P11-C12 62° | 0.082